Calculated effects of one substituent (isolated molecules, 298.15 K, ±0.02 eV)

Bond dissociation enthalpy

{"substituent": "bromo", "molecule": "NC(CBr)CC(F)(F)F", "product": "N[CH]CBr + [CH2]C(F)(F)F", "bond_dissociation_enthalpy_ev": 3.445}
{"substituent": "methylsulfonyl", "molecule": "CS(=O)(=O)CC(N)CC(F)(F)F", "product": "CS(=O)(=O)C[CH]N + [CH2]C(F)(F)F", "bond_dissociation_enthalpy_ev": 3.500}
{"substituent": "nitro", "molecule": "NC(C[N+](=O)[O-])CC(F)(F)F", "product": "N[CH]C[N+](=O)[O-] + [CH2]C(F)(F)F", "bond_dissociation_enthalpy_ev": 3.519}
{"substituent": "chloro", "molecule": "NC(CCl)CC(F)(F)F", "product": "N[CH]CCl + [CH2]C(F)(F)F", "bond_dissociation_enthalpy_ev": 3.580}
{"substituent": "acetoxy", "molecule": "CC(=O)OCC(N)CC(F)(F)F", "product": "CC(=O)OC[CH]N + [CH2]C(F)(F)F", "bond_dissociation_enthalpy_ev": 3.600}
{"substituent": "methylthio", "molecule": "CSCC(N)CC(F)(F)F", "product": "CSC[CH]N + [CH2]C(F)(F)F", "bond_dissociation_enthalpy_ev": 3.611}
{"substituent": "tert-butyl", "molecule": "CC(C)(C)CC(N)CC(F)(F)F", "product": "CC(C)(C)C[CH]N + [CH2]C(F)(F)F", "bond_dissociation_enthalpy_ev": 3.622}
{"substituent": "trifluoromethyl", "molecule": "NC(CC(F)(F)F)CC(F)(F)F", "product": "N[CH]CC(F)(F)F + [CH2]C(F)(F)F", "bond_dissociation_enthalpy_ev": 3.633}
{"substituent": "fluoro", "molecule": "NC(CF)CC(F)(F)F", "product": "N[CH]CF + [CH2]C(F)(F)F", "bond_dissociation_enthalpy_ev": 3.635}
{"substituent": "mercapto", "molecule": "NC(CS)CC(F)(F)F", "product": "N[CH]CS + [CH2]C(F)(F)F", "bond_dissociation_enthalpy_ev": 3.658}
{"substituent": "acetamido", "molecule": "CC(=O)NCC(N)CC(F)(F)F", "product": "CC(=O)NC[CH]N + [CH2]C(F)(F)F", "bond_dissociation_enthalpy_ev": 3.659}
{"substituent": "dimethylamino", "molecule": "CN(C)CC(N)CC(F)(F)F", "product": "CN(C)C[CH]N + [CH2]C(F)(F)F", "bond_dissociation_enthalpy_ev": 3.681}
{"substituent": "cyano", "molecule": "N#CCC(N)CC(F)(F)F", "product": "N#CC[CH]N + [CH2]C(F)(F)F", "bond_dissociation_enthalpy_ev": 3.685}
{"substituent": "amino", "molecule": "NCC(N)CC(F)(F)F", "product": "N[CH]CN + [CH2]C(F)(F)F", "bond_dissociation_enthalpy_ev": 3.686}
{"substituent": "formyl", "molecule": "NC(CC=O)CC(F)(F)F", "product": "N[CH]CC=O + [CH2]C(F)(F)F", "bond_dissociation_enthalpy_ev": 3.687}
{"substituent": "isopropyl", "molecule": "CC(C)CC(N)CC(F)(F)F", "product": "CC(C)C[CH]N + [CH2]C(F)(F)F", "bond_dissociation_enthalpy_ev": 3.691}
{"substituent": "carboxy", "molecule": "NC(CC(=O)O)CC(F)(F)F", "product": "N[CH]CC(=O)O + [CH2]C(F)(F)F", "bond_dissociation_enthalpy_ev": 3.698}
{"substituent": "acetyl", "molecule": "CC(=O)CC(N)CC(F)(F)F", "product": "CC(=O)C[CH]N + [CH2]C(F)(F)F", "bond_dissociation_enthalpy_ev": 3.702}
{"substituent": "vinyl", "molecule": "C=CCC(N)CC(F)(F)F", "product": "C=CC[CH]N + [CH2]C(F)(F)F", "bond_dissociation_enthalpy_ev": 3.703}
{"substituent": "methoxycarbonyl", "molecule": "COC(=O)CC(N)CC(F)(F)F", "product": "COC(=O)C[CH]N + [CH2]C(F)(F)F", "bond_dissociation_enthalpy_ev": 3.706}
{"substituent": "carbamoyl", "molecule": "NC(=O)CC(N)CC(F)(F)F", "product": "N[CH]CC(N)=O + [CH2]C(F)(F)F", "bond_dissociation_enthalpy_ev": 3.709}
{"substituent": "benzyl", "molecule": "NC(CCc1ccccc1)CC(F)(F)F", "product": "N[CH]CCc1ccccc1 + [CH2]C(F)(F)F", "bond_dissociation_enthalpy_ev": 3.716}
{"substituent": "ethyl", "molecule": "CCCC(N)CC(F)(F)F", "product": "CCC[CH]N + [CH2]C(F)(F)F", "bond_dissociation_enthalpy_ev": 3.718}
{"substituent": "hydroxymethyl", "molecule": "NC(CCO)CC(F)(F)F", "product": "N[CH]CCO + [CH2]C(F)(F)F", "bond_dissociation_enthalpy_ev": 3.721}
{"substituent": "aminomethyl", "molecule": "NCCC(N)CC(F)(F)F", "product": "N[CH]CCN + [CH2]C(F)(F)F", "bond_dissociation_enthalpy_ev": 3.721}
{"substituent": "methoxy", "molecule": "COCC(N)CC(F)(F)F", "product": "COC[CH]N + [CH2]C(F)(F)F", "bond_dissociation_enthalpy_ev": 3.727}
{"substituent": "H", "molecule": "CC(N)CC(F)(F)F", "product": "C[CH]N + [CH2]C(F)(F)F", "bond_dissociation_enthalpy_ev": 3.728}
{"substituent": "cyclopropyl", "molecule": "NC(CC1CC1)CC(F)(F)F", "product": "N[CH]CC1CC1 + [CH2]C(F)(F)F", "bond_dissociation_enthalpy_ev": 3.732}
{"substituent": "ethynyl", "molecule": "C#CCC(N)CC(F)(F)F", "product": "C#CC[CH]N + [CH2]C(F)(F)F", "bond_dissociation_enthalpy_ev": 3.735}
{"substituent": "methyl", "molecule": "CCC(N)CC(F)(F)F", "product": "CC[CH]N + [CH2]C(F)(F)F", "bond_dissociation_enthalpy_ev": 3.741}
{"substituent": "phenyl", "molecule": "NC(Cc1ccccc1)CC(F)(F)F", "product": "N[CH]Cc1ccccc1 + [CH2]C(F)(F)F", "bond_dissociation_enthalpy_ev": 3.744}
{"substituent": "hydroxy", "molecule": "NC(CO)CC(F)(F)F", "product": "N[CH]CO + [CH2]C(F)(F)F", "bond_dissociation_enthalpy_ev": 3.775}

{"substituent": "tert-butyl", "molecule": "COC(=O)CCC(C)C(C)(C)C", "product": "[CH2]C(CCC(=O)OC)C(C)(C)C + [H]", "bond_dissociation_enthalpy_ev": 4.316}
{"substituent": "bromo", "molecule": "COC(=O)CCC(C)Br", "product": "[CH2]C(Br)CCC(=O)OC + [H]", "bond_dissociation_enthalpy_ev": 4.371}
{"substituent": "methylthio", "molecule": "COC(=O)CCC(C)SC", "product": "[CH2]C(CCC(=O)OC)SC + [H]", "bond_dissociation_enthalpy_ev": 4.373}
{"substituent": "ethyl", "molecule": "CCC(C)CCC(=O)OC", "product": "[CH2]C(CC)CCC(=O)OC + [H]", "bond_dissociation_enthalpy_ev": 4.380}
{"substituent": "methylsulfonyl", "molecule": "COC(=O)CCC(C)S(C)(=O)=O", "product": "[CH2]C(CCC(=O)OC)S(C)(=O)=O + [H]", "bond_dissociation_enthalpy_ev": 4.383}
{"substituent": "isopropyl", "molecule": "COC(=O)CCC(C)C(C)C", "product": "[CH2]C(CCC(=O)OC)C(C)C + [H]", "bond_dissociation_enthalpy_ev": 4.384}
{"substituent": "mercapto", "molecule": "COC(=O)CCC(C)S", "product": "[CH2]C(S)CCC(=O)OC + [H]", "bond_dissociation_enthalpy_ev": 4.395}
{"substituent": "H", "molecule": "CCCCC(=O)OC", "product": "[CH2]CCCC(=O)OC + [H]", "bond_dissociation_enthalpy_ev": 4.398}
{"substituent": "hydroxymethyl", "molecule": "COC(=O)CCC(C)CO", "product": "[CH2]C(CO)CCC(=O)OC + [H]", "bond_dissociation_enthalpy_ev": 4.401}
{"substituent": "benzyl", "molecule": "COC(=O)CCC(C)Cc1ccccc1", "product": "[CH2]C(CCC(=O)OC)Cc1ccccc1 + [H]", "bond_dissociation_enthalpy_ev": 4.402}
{"substituent": "methoxycarbonyl", "molecule": "COC(=O)CCC(C)C(=O)OC", "product": "[CH2]C(CCC(=O)OC)C(=O)OC + [H]", "bond_dissociation_enthalpy_ev": 4.406}
{"substituent": "phenyl", "molecule": "COC(=O)CCC(C)c1ccccc1", "product": "[CH2]C(CCC(=O)OC)c1ccccc1 + [H]", "bond_dissociation_enthalpy_ev": 4.407}
{"substituent": "methyl", "molecule": "COC(=O)CCC(C)C", "product": "[CH2]C(C)CCC(=O)OC + [H]", "bond_dissociation_enthalpy_ev": 4.410}
{"substituent": "aminomethyl", "molecule": "COC(=O)CCC(C)CN", "product": "[CH2]C(CN)CCC(=O)OC + [H]", "bond_dissociation_enthalpy_ev": 4.412}
{"substituent": "chloro", "molecule": "COC(=O)CCC(C)Cl", "product": "[CH2]C(Cl)CCC(=O)OC + [H]", "bond_dissociation_enthalpy_ev": 4.414}
{"substituent": "acetyl", "molecule": "COC(=O)CCC(C)C(C)=O", "product": "[CH2]C(CCC(=O)OC)C(C)=O + [H]", "bond_dissociation_enthalpy_ev": 4.416}
{"substituent": "cyclopropyl", "molecule": "COC(=O)CCC(C)C1CC1", "product": "[CH2]C(CCC(=O)OC)C1CC1 + [H]", "bond_dissociation_enthalpy_ev": 4.416}
{"substituent": "formyl", "molecule": "COC(=O)CCC(C)C=O", "product": "[CH2]C(C=O)CCC(=O)OC + [H]", "bond_dissociation_enthalpy_ev": 4.418}
{"substituent": "dimethylamino", "molecule": "COC(=O)CCC(C)N(C)C", "product": "[CH2]C(CCC(=O)OC)N(C)C + [H]", "bond_dissociation_enthalpy_ev": 4.425}
{"substituent": "vinyl", "molecule": "C=CC(C)CCC(=O)OC", "product": "[CH2]C(C=C)CCC(=O)OC + [H]", "bond_dissociation_enthalpy_ev": 4.430}
{"substituent": "methoxy", "molecule": "COC(=O)CCC(C)OC", "product": "[CH2]C(CCC(=O)OC)OC + [H]", "bond_dissociation_enthalpy_ev": 4.431}
{"substituent": "amino", "molecule": "COC(=O)CCC(C)N", "product": "[CH2]C(N)CCC(=O)OC + [H]", "bond_dissociation_enthalpy_ev": 4.438}
{"substituent": "carboxy", "molecule": "COC(=O)CCC(C)C(=O)O", "product": "[CH2]C(CCC(=O)OC)C(=O)O + [H]", "bond_dissociation_enthalpy_ev": 4.441}
{"substituent": "acetamido", "molecule": "COC(=O)CCC(C)NC(C)=O", "product": "[CH2]C(CCC(=O)OC)NC(C)=O + [H]", "bond_dissociation_enthalpy_ev": 4.450}
{"substituent": "ethynyl", "molecule": "C#CC(C)CCC(=O)OC", "product": "C#CC([CH2])CCC(=O)OC + [H]", "bond_dissociation_enthalpy_ev": 4.456}
{"substituent": "hydroxy", "molecule": "COC(=O)CCC(C)O", "product": "[CH2]C(O)CCC(=O)OC + [H]", "bond_dissociation_enthalpy_ev": 4.457}
{"substituent": "trifluoromethyl", "molecule": "COC(=O)CCC(C)C(F)(F)F", "product": "[CH2]C(CCC(=O)OC)C(F)(F)F + [H]", "bond_dissociation_enthalpy_ev": 4.458}
{"substituent": "acetoxy", "molecule": "COC(=O)CCC(C)OC(C)=O", "product": "[CH2]C(CCC(=O)OC)OC(C)=O + [H]", "bond_dissociation_enthalpy_ev": 4.467}
{"substituent": "nitroamino", "molecule": "COC(=O)CCC(C)N[N+](=O)[O-]", "product": "[CH2]C(CCC(=O)OC)N[N+](=O)[O-] + [H]", "bond_dissociation_enthalpy_ev": 4.470}
{"substituent": "cyano", "molecule": "COC(=O)CCC(C)C#N", "product": "[CH2]C(C#N)CCC(=O)OC + [H]", "bond_dissociation_enthalpy_ev": 4.471}
{"substituent": "nitro", "molecule": "COC(=O)CCC(C)[N+](=O)[O-]", "product": "[CH2]C(CCC(=O)OC)[N+](=O)[O-] + [H]", "bond_dissociation_enthalpy_ev": 4.473}
{"substituent": "fluoro", "molecule": "COC(=O)CCC(C)F", "product": "[CH2]C(F)CCC(=O)OC + [H]", "bond_dissociation_enthalpy_ev": 4.477}
{"substituent": "carbamoyl", "molecule": "COC(=O)CCC(C)C(N)=O", "product": "[CH2]C(CCC(=O)OC)C(N)=O + [H]", "bond_dissociation_enthalpy_ev": 4.477}

Deprotonation enthalpy

{"substituent": "nitro", "molecule": "CN(C[N+](=O)[O-])C(=O)CCO", "product": "CN([CH-][N+](=O)[O-])C(=O)CCO", "deprotonation_enthalpy_ev": 14.713}
{"substituent": "formyl", "molecule": "CN(CC=O)C(=O)CCO", "product": "CN([CH-]C=O)C(=O)CCO", "deprotonation_enthalpy_ev": 14.896}
{"substituent": "acetyl", "molecule": "CC(=O)CN(C)C(=O)CCO", "product": "CC(=O)[CH-]N(C)C(=O)CCO", "deprotonation_enthalpy_ev": 15.064}
{"substituent": "carboxy", "molecule": "CN(CC(=O)O)C(=O)CCO", "product": "CN([CH-]C(=O)O)C(=O)CCO", "deprotonation_enthalpy_ev": 15.208}
{"substituent": "cyano", "molecule": "CN(CC#N)C(=O)CCO", "product": "CN([CH-]C#N)C(=O)CCO", "deprotonation_enthalpy_ev": 15.277}
{"substituent": "methoxycarbonyl", "molecule": "COC(=O)CN(C)C(=O)CCO", "product": "COC(=O)[CH-]N(C)C(=O)CCO", "deprotonation_enthalpy_ev": 15.289}
{"substituent": "methylsulfonyl", "molecule": "CN(CS(C)(=O)=O)C(=O)CCO", "product": "CN([CH-]S(C)(=O)=O)C(=O)CCO", "deprotonation_enthalpy_ev": 15.292}
{"substituent": "carbamoyl", "molecule": "CN(CC(N)=O)C(=O)CCO", "product": "CN([CH-]C(N)=O)C(=O)CCO", "deprotonation_enthalpy_ev": 15.472}